**Electron affinities of radicals (computed, gas phase, 298.15 K, ±0.5 kcal/mol)**

| radical | anion | electron affinity (kcal/mol) |
| --- | --- | --- |
| COC(=O)CN=CCC[NH] | COC(=O)CN=CCC[NH-] | 25.9 |
| [CH2]C(=O)NCC=NCC(=O)OC | [CH2-]C(=O)NCC=NCC(=O)OC | 40.2 |
| COC(=O)[CH]N=CCCN | COC(=O)[CH-]N=CCCN | 43.0 |
| COC(=O)[CH]N=CCCc1ccccc1 | COC(=O)[CH-]N=CCCc1ccccc1 | 43.6 |
| COC(=O)[CH]N=CCNC(C)=O | COC(=O)[CH-]N=CCNC(C)=O | 48.0 |
| COC(=O)[CH]N=CCC=O | COC(=O)[CH-]N=CCC=O | 48.1 |
| COC(=O)[CH]N=CCC(F)(F)F | COC(=O)[CH-]N=CCC(F)(F)F | 48.2 |
| COC(=O)CN=C[CH]C=O | COC(=O)CN=C[CH-]C=O | 59.2 |
| COC(=O)CN=CC[N]C(C)=O | COC(=O)CN=CC[N-]C(C)=O | 69.4 |